# Geometry and vibrations of NC(=O)[C@@H]1CC[C@@H](B(O)O)C1, C6H12BNO3, computed (gas phase, Å, at the energy minimum)

Harmonic vibrations (cm^-1): 21, 30, 41, 104, 110, 132, 210, 281, 292, 328, 395, 492, 533, 536, 583, 588, 602, 653, 685, 773, 785, 828, 868, 937, 951, 963, 982, 1008, 1018, 1037, 1074, 1089, 1107, 1171, 1181, 1247, 1258, 1279, 1284, 1302, 1340, 1348, 1357, 1413, 1429, 1438, 1490, 1495, 1512, 1626, 1757, 3021, 3039, 3050, 3061, 3067, 3095, 3103, 3120, 3612, 3756, 3855, 3890
Zero-point energy: 5.247 eV
Entropy at 298.15 K (vibrations below 60 cm^-1 counted as 60): 451.2 J/(mol K)
Rotational constants (GHz): 2.200, 0.566, 0.557

23
C6H12BNO3
N 2.967 1.296 1.224
C 1.835 1.367 0.472
O 1.223 2.411 0.333
C 1.361 0.053 -0.112
C 0.772 0.236 -1.526
C -0.642 -0.350 -1.466
C -1.080 -0.087 -0.014
B -2.374 -0.885 0.389
O -3.612 -0.317 0.525
O -2.280 -2.232 0.583
C 0.186 -0.482 0.752
H 3.300 2.131 1.669
H 3.488 0.447 1.312
H 2.185 -0.662 -0.111
H 1.390 -0.236 -2.288
H 0.715 1.302 -1.743
H -1.308 0.095 -2.205
H -0.619 -1.428 -1.643
H -1.226 0.993 0.100
H -3.602 0.629 0.383
H -3.134 -2.621 0.784
H 0.211 -0.091 1.770
H 0.245 -1.569 0.812